**Computed effects of one substituent (gas phase, 298.15 K, from a machine-learned potential, ±1.8 kJ/mol)**

Bond dissociation enthalpy

substituent	molecule	product	bond dissociation enthalpy (kJ/mol)
H	C=CCN(C)C=O	C=CC[N]C + [CH]=O	394
hydroxymethyl	C=CCN(C=O)CCO	C=CC[N]CCO + [CH]=O	392
2-furyl	C=CCN(C=O)Cc1ccco1	C=CC[N]Cc1ccco1 + [CH]=O	401
tert-butyl	C=CCN(C=O)CC(C)(C)C	C=CC[N]CC(C)(C)C + [CH]=O	390
propargyl	C#CCCN(C=O)CC=C	C#CCC[N]CC=C + [CH]=O	399
fluoro	C=CCN(C=O)CF	C=CC[N]CF + [CH]=O	401
difluoromethyl	C=CCN(C=O)CC(F)F	C=CC[N]CC(F)F + [CH]=O	397

substituent	molecule	product	bond dissociation enthalpy (kJ/mol)
carboxy	O=C(O)COCF	[O]CC(=O)O + [CH2]F	397
mercapto	FCOCS	[CH2]F + [O]CS	392
nitro	O=[N+]([O-])COCF	[O]C[N+](=O)[O-] + [CH2]F	394
methoxycarbonyl	COC(=O)COCF	COC(=O)C[O] + [CH2]F	400
acetamido	CC(=O)NCOCF	CC(=O)NC[O] + [CH2]F	394
cyano	N#CCOCF	N#CC[O] + [CH2]F	400
hydroxymethyl	OCCOCF	[O]CCO + [CH2]F	395
cyclopropyl	FCOCC1CC1	[CH2]F + [O]CC1CC1	392
phenyl	FCOCc1ccccc1	[CH2]F + [O]Cc1ccccc1	394
tert-butyl	CC(C)(C)COCF	CC(C)(C)C[O] + [CH2]F	391
bromo	FCOCBr	[CH2]F + [O]CBr	389
carbamoyl	NC(=O)COCF	NC(=O)C[O] + [CH2]F	389
methylthio	CSCOCF	CSC[O] + [CH2]F	388
trifluoromethyl	FCOCC(F)(F)F	[CH2]F + [O]CC(F)(F)F	394
isopropyl	CC(C)COCF	CC(C)C[O] + [CH2]F	393
methyl	CCOCF	CC[O] + [CH2]F	395
aminomethyl	NCCOCF	NCC[O] + [CH2]F	395
amino	NCOCF	NC[O] + [CH2]F	393
chloro	FCOCCl	[CH2]F + [O]CCl	388
acetyl	CC(=O)COCF	CC(=O)C[O] + [CH2]F	388
H	COCF	C[O] + [CH2]F	394
acetoxy	CC(=O)OCOCF	CC(=O)OC[O] + [CH2]F	387
ethyl	CCCOCF	CCC[O] + [CH2]F	394
hydroxy	OCOCF	[O]CO + [CH2]F	387
methylsulfonyl	CS(=O)(=O)COCF	CS(=O)(=O)C[O] + [CH2]F	400
dimethylamino	CN(C)COCF	CN(C)C[O] + [CH2]F	390
vinyl	C=CCOCF	C=CC[O] + [CH2]F	394
methoxy	COCOCF	COC[O] + [CH2]F	389
formyl	O=CCOCF	[O]CC=O + [CH2]F	392
ethynyl	C#CCOCF	C#CC[O] + [CH2]F	398
benzyl	FCOCCc1ccccc1	[CH2]F + [O]CCc1ccccc1	394
fluoro	FCOCF	[CH2]F + [O]CF	381

Proton affinity

substituent	molecule	product	proton affinity (kJ/mol)
acetyl	CC(=O)CC(=O)N(C)CS(C)(=O)=O	CC(=O)CC(=[OH+])N(C)CS(C)(=O)=O	914
acetamido	CC(=O)NCC(=O)N(C)CS(C)(=O)=O	CC(=O)NCC(=[OH+])N(C)CS(C)(=O)=O	935
vinyl	C=CCC(=O)N(C)CS(C)(=O)=O	C=CCC(=[OH+])N(C)CS(C)(=O)=O	900
fluoro	CN(CS(C)(=O)=O)C(=O)CF	CN(CS(C)(=O)=O)C(=[OH+])CF	874
isopropyl	CC(C)CC(=O)N(C)CS(C)(=O)=O	CC(C)CC(=[OH+])N(C)CS(C)(=O)=O	895
bromo	CN(CS(C)(=O)=O)C(=O)CBr	CN(CS(C)(=O)=O)C(=[OH+])CBr	876
ethynyl	C#CCC(=O)N(C)CS(C)(=O)=O	C#CCC(=[OH+])N(C)CS(C)(=O)=O	885
mercapto	CN(CS(C)(=O)=O)C(=O)CS	CN(CS(C)(=O)=O)C(=[OH+])CS	887
tert-butyl	CN(CS(C)(=O)=O)C(=O)CC(C)(C)C	CN(CS(C)(=O)=O)C(=[OH+])CC(C)(C)C	905
amino	CN(CS(C)(=O)=O)C(=O)CN	CN(CS(C)(=O)=O)C(=[OH+])CN	925
hydroxy	CN(CS(C)(=O)=O)C(=O)CO	CN(CS(C)(=O)=O)C(=[OH+])CO	885
ethyl	CCCC(=O)N(C)CS(C)(=O)=O	CCCC(=[OH+])N(C)CS(C)(=O)=O	902
hydroxymethyl	CN(CS(C)(=O)=O)C(=O)CCO	CN(CS(C)(=O)=O)C(=[OH+])CCO	915
methyl	CCC(=O)N(C)CS(C)(=O)=O	CCC(=[OH+])N(C)CS(C)(=O)=O	897
nitro	CN(CS(C)(=O)=O)C(=O)C[N+](=O)[O-]	CN(CS(C)(=O)=O)C(=[OH+])C[N+](=O)[O-]	856
methylthio	CSCC(=O)N(C)CS(C)(=O)=O	CSCC(=[OH+])N(C)CS(C)(=O)=O	903
methylsulfonyl	CN(CS(C)(=O)=O)C(=O)CS(C)(=O)=O	CN(CS(C)(=O)=O)C(=[OH+])CS(C)(=O)=O	870
cyano	CN(CS(C)(=O)=O)C(=O)CC#N	CN(CS(C)(=O)=O)C(=[OH+])CC#N	856
cyclopropyl	CN(CS(C)(=O)=O)C(=O)CC1CC1	CN(CS(C)(=O)=O)C(=[OH+])CC1CC1	904
formyl	CN(CS(C)(=O)=O)C(=O)CC=O	CN(CS(C)(=O)=O)C(=[OH+])CC=O	897
carbamoyl	CN(CS(C)(=O)=O)C(=O)CC(N)=O	CN(CS(C)(=O)=O)C(=[OH+])CC(N)=O	924
acetoxy	CC(=O)OCC(=O)N(C)CS(C)(=O)=O	CC(=O)OCC(=[OH+])N(C)CS(C)(=O)=O	888
methoxy	COCC(=O)N(C)CS(C)(=O)=O	COCC(=[OH+])N(C)CS(C)(=O)=O	907
trifluoromethyl	CN(CS(C)(=O)=O)C(=O)CC(F)(F)F	CN(CS(C)(=O)=O)C(=[OH+])CC(F)(F)F	867
benzyl	CN(CS(C)(=O)=O)C(=O)CCc1ccccc1	CN(CS(C)(=O)=O)C(=[OH+])CCc1ccccc1	907
chloro	CN(CS(C)(=O)=O)C(=O)CCl	CN(CS(C)(=O)=O)C(=[OH+])CCl	871
phenyl	CN(CS(C)(=O)=O)C(=O)Cc1ccccc1	CN(CS(C)(=O)=O)C(=[OH+])Cc1ccccc1	909
methoxycarbonyl	COC(=O)CC(=O)N(C)CS(C)(=O)=O	COC(=O)CC(=[OH+])N(C)CS(C)(=O)=O	916